Vibrations (calculated, gas phase, harmonic)

FC(F)/C=C\C=C/C(F)F, C6H6F4:

Harmonic vibrations (cm^-1): 20, 30, 32, 121, 168, 206, 268, 398, 431, 451, 458, 552, 588, 623, 723, 772, 823, 962, 986, 1013, 1067, 1090, 1095, 1140, 1147, 1178, 1264, 1284, 1350, 1372, 1373, 1403, 1445, 1490, 1669, 1722, 3131, 3133, 3182, 3185, 3198, 3204
Zero-point energy: 297.5 kJ/mol
Entropy at 298.15 K (vibrations below 60 cm^-1 counted as 60): 415.2 J/(mol K)
Rotational constants (GHz): 3.778, 0.409, 0.394

FC(F)/C=C\C=C\C(F)F, C6H6F4:

Harmonic vibrations (cm^-1): 26, 37, 86, 98, 156, 217, 263, 335, 434, 442, 458, 549, 566, 611, 689, 785, 873, 973, 1009, 1016, 1086, 1090, 1092, 1139, 1167, 1187, 1254, 1283, 1332, 1371, 1373, 1384, 1416, 1475, 1678, 1727, 3101, 3126, 3166, 3176, 3183, 3196
Zero-point energy: 296.8 kJ/mol
Entropy at 298.15 K (vibrations below 60 cm^-1 counted as 60): 422.2 J/(mol K)
Rotational constants (GHz): 3.240, 0.396, 0.388